Computed positions (Å), relaxed molecules. Atoms in the order of the SMILES, hydrogens last

24
C10H9F3O2
F -2.057 -3.660 -0.551
C -3.011 -2.847 -0.088
F -4.105 -3.558 0.111
F -3.259 -1.959 -1.055
O -2.671 -2.270 1.076
C -1.465 -1.531 1.043
C -1.369 -0.445 2.050
C -1.504 -0.099 0.588
C -0.378 0.437 -0.204
C 0.734 0.968 0.319
C 1.849 1.465 -0.452
C 3.032 2.028 -0.075
C 3.744 2.321 -1.279
C 2.941 1.916 -2.293
O 1.783 1.392 -1.811
H -0.592 -2.127 0.818
H -0.419 -0.308 2.541
H -2.241 -0.287 2.667
H -2.489 0.230 0.286
H -0.474 0.375 -1.282
H 0.846 1.059 1.391
H 3.350 2.206 0.937
H 4.717 2.769 -1.376
H 3.041 1.927 -3.363

Bonds of each atom but hydrogen, with their lengths:
F1: C2 1.336
C2: F1 1.336, F3 1.320, F4 1.336, O5 1.343
F3: C2 1.320
F4: C2 1.336
O5: C2 1.343, C6 1.415
C6: O5 1.415, C7 1.484, C8 1.503, H16 1.081
C7: C6 1.484, C8 1.508, H17 1.078, H18 1.080
C8: C6 1.503, C7 1.508, C9 1.477, H19 1.082
C9: C8 1.477, C10 1.339, H20 1.084
C10: C9 1.339, C11 1.444, H21 1.082
C11: C10 1.444, C12 1.363, O15 1.363
C12: C11 1.363, C13 1.429, H22 1.076
C13: C12 1.429, C14 1.355, H23 1.076
C14: C13 1.355, O15 1.359, H24 1.075
O15: C11 1.363, C14 1.359

Double bond: C9=C10
Aromatic bonds: C11:C12, C11:O15, C12:C13, C13:C14, C14:O15

SMILES: FC(F)(F)O[C@@H]1C[C@H]1/C=C/c1ccco1

---

28
C14H11F3
C 3.384 -1.760 1.261
C 2.927 -0.714 0.862
C 2.474 0.551 0.395
C 1.245 0.842 -0.078
C 0.132 -0.131 -0.139
C -0.755 -0.108 -1.222
C -1.809 -1.003 -1.299
C -2.006 -1.927 -0.277
C -3.178 -2.857 -0.356
F -3.099 -3.853 0.530
F -3.288 -3.411 -1.571
F -4.333 -2.216 -0.124
C -1.151 -1.951 0.817
C -0.088 -1.058 0.881
C 0.963 2.211 -0.600
C 0.050 3.121 0.172
C 1.521 3.426 0.077
H 3.766 -2.688 1.606
H 3.214 1.341 0.394
H -0.615 0.611 -2.017
H -2.478 -0.987 -2.148
H -1.312 -2.660 1.614
H 0.569 -1.076 1.738
H 0.877 2.275 -1.678
H -0.317 2.754 1.120
H -0.641 3.741 -0.380
H 2.112 3.279 0.967
H 1.831 4.252 -0.544

Bonds of each atom but hydrogen, with their lengths:
C1: C2 1.209, H18 1.061
C2: C1 1.209, C3 1.423
C3: C2 1.423, C4 1.349, H19 1.082
C4: C3 1.349, C5 1.480, C15 1.492
C5: C4 1.480, C6 1.400, C14 1.396
C6: C5 1.400, C7 1.385, H20 1.081
C7: C6 1.385, C8 1.392, H21 1.081
C8: C7 1.392, C9 1.498, C13 1.389
C9: C8 1.498, F10 1.335, F11 1.340, F12 1.341
F10: C9 1.335
F11: C9 1.340
F12: C9 1.341
C13: C8 1.389, C14 1.390, H22 1.079
C14: C5 1.396, C13 1.390, H23 1.080
C15: C4 1.492, C16 1.503, C17 1.499, H24 1.083
C16: C15 1.503, C17 1.505, H25 1.081, H26 1.080
C17: C15 1.499, C16 1.505, H27 1.078, H28 1.079

Double bond: C3=C4
Triple bond: C1#C2
Aromatic bonds: C5:C6, C5:C14, C6:C7, C7:C8, C8:C13, C13:C14

SMILES: C#C/C=C(\c1ccc(C(F)(F)F)cc1)C1CC1